# Conformers, calculated (gas phase, atoms numbered as in the SMILES, hydrogens last, ±0.4 kJ/mol)

## CC[C@H](N)CCO

conformer	shape	ΔE (kJ/mol)
1	C1-C2-C3-N4 -60°; C2-C3-N4-H14 63°; C2-C3-C5-C6 -172°; C3-C5-C6-O7 -69°; C5-C6-O7-H20 47°; hydrogen bond O7-H···N4 1.98 Å	0.00
2	C1-C2-C3-N4 -173°; C2-C3-N4-H14 61°; C2-C3-C5-C6 -174°; C3-C5-C6-O7 -69°; C5-C6-O7-H20 48°; hydrogen bond O7-H···N4 1.98 Å	1.32

## CCCC(=O)OCC(C)(C)C

conformer	shape	ΔE (kJ/mol)
1	C1-C2-C3-C4 -69°; C2-C3-C4-O5 -16°; C3-C4-O6-C7 178°; C4-O6-C7-C8 180°; O6-C7-C8-C9 61°	0.00
2	C1-C2-C3-C4 68°; C2-C3-C4-O5 23°; C3-C4-O6-C7 -179°; C4-O6-C7-C8 -105°; O6-C7-C8-C9 62°	0.59
3	C1-C2-C3-C4 -180°; C2-C3-C4-O5 -1°; C3-C4-O6-C7 180°; C4-O6-C7-C8 -179°; O6-C7-C8-C9 61°	0.73
4	C1-C2-C3-C4 -63°; C2-C3-C4-O5 -68°; C3-C4-O6-C7 -177°; C4-O6-C7-C8 170°; O6-C7-C8-C9 179°	1.67
5	C1-C2-C3-C4 178°; C2-C3-C4-O5 -102°; C3-C4-O6-C7 -178°; C4-O6-C7-C8 178°; O6-C7-C8-C9 179°	2.69